## Calculated geometry of CO[C@@](O)(CC#N)CCC#N, C7H10N2O2 (gas phase, Å, at the energy minimum)

21
CO[C@@](O)(CC#N)CCC#N
C -1.512 1.744 -1.223
O -1.537 0.609 -0.370
C -0.304 0.204 0.167
O 0.307 1.229 0.905
C -0.672 -0.983 1.067
C -1.506 -0.519 2.174
N -2.109 -0.082 3.058
C 0.685 -0.166 -0.935
C 2.066 -0.615 -0.445
C 2.099 -2.013 -0.016
N 2.093 -3.121 0.315
H -1.164 1.483 -2.224
H -2.537 2.092 -1.287
H -0.885 2.534 -0.811
H -0.279 1.466 1.633
H -1.211 -1.728 0.486
H 0.220 -1.446 1.482
H 0.233 -0.927 -1.570
H 0.831 0.729 -1.537
H 2.792 -0.504 -1.249
H 2.392 0.017 0.380

Rotational constants (GHz): 1.414, 0.849, 0.617